Isomers of C7H12N6OS, calculated (gas phase, 298.15 K, ±3 kJ/mol)

| isomer | ΔH relative to the lowest isomer listed (kJ/mol) |
| --- | --- |
| ONc1nncn1/C=N\[C@H]1CNCSC1 | 242 |
| N#CCCN(CNCN)c1nsnc1O | 5 |
| O=C(Cc1nnsn1)N[C@H]1CCNCN1 | 0 |